Bond dissociation enthalpies, calculated (gas phase, 298.15 K, some bonds left out, machine-learned potential, ±0.019 eV):

CS(=O)(=O)CC(=O)O:

bond: radicals formed; bond dissociation enthalpy (eV)
- O-H: CS(=O)(=O)CC([O])=O + [H]; 4.845
- C-O: CS(=O)(=O)C[C]=O + [OH]; 4.778
- C-H: [CH2]S(=O)(=O)CC(=O)O + [H]; 4.540
- C-H: CS(=O)(=O)[CH]C(=O)O + [H]; 4.325
- C-C: [CH2]S(C)(=O)=O + O=[C]O; 3.998
- C-S: [CH3] + O=C(O)C[S](=O)=O; 3.213
- C-S: C[S](=O)=O + [CH2]C(=O)O; 2.806

CS(=O)CC(=O)O:

- O-H: CS(=O)CC([O])=O + [H]; 4.927
- C-O: CS(=O)C[C]=O + [OH]; 4.839
- C-H: [CH2]S(=O)CC(=O)O + [H]; 4.451
- C-H: CS(=O)[CH]C(=O)O + [H]; 4.214
- C-C: [CH2]S(C)=O + O=[C]O; 4.021
- C-S: [CH3] + O=[S]CC(=O)O; 2.532
- C-S: C[S]=O + [CH2]C(=O)O; 2.185

C[Si](C)(C)CC(=O)O:

- C-O: C[Si](C)(C)C[C]=O + [OH]; 4.717
- O-H: C[Si](C)(C)CC([O])=O + [H]; 4.695
- C-H: [CH2][Si](C)(C)CC(=O)O + [H]; 4.402
- C-H: C[Si](C)(C)[CH]C(=O)O + [H]; 4.193
- C-C: [CH2][Si](C)(C)C + O=[C]O; 4.066
- C-Si: [CH3] + C[Si](C)CC(=O)O; 4.034
- C-Si: C[Si](C)C + [CH2]C(=O)O; 3.913

N#CCC(=O)O:

- C-C: [C]#N + [CH2]C(=O)O; 4.867
- O-H: N#CCC([O])=O + [H]; 4.829
- C-O: N#CC[C]=O + [OH]; 4.752
- C-H: N#C[CH]C(=O)O + [H]; 3.942
- C-C: [CH2]C#N + O=[C]O; 3.531

NCC(=O)O:

- C-O: NC[C]=O + [OH]; 4.718
- N-H: [NH]CC(=O)O + [H]; 4.374
- C-C: [CH2]N + O=[C]O; 3.730
- C-N: [NH2] + [CH2]C(=O)O; 3.575
- C-H: N[CH]C(=O)O + [H]; 3.483

O=C(O)CBr:

- O-H: [O]C(=O)CBr + [H]; 4.746
- C-O: O=[C]CBr + [OH]; 4.609
- C-H: O=C(O)[CH]Br + [H]; 4.014
- C-C: O=[C]O + [CH2]Br; 3.800
- C-Br: [CH2]C(=O)O + [Br]; 2.690

O=C(O)CCl:

- O-H: [O]C(=O)CCl + [H]; 4.772
- C-O: O=[C]CCl + [OH]; 4.654
- C-H: O=C(O)[CH]Cl + [H]; 3.965
- C-C: O=[C]O + [CH2]Cl; 3.754
- C-Cl: [CH2]C(=O)O + [Cl]; 3.290

O=C(O)COC(F)(F)F:

- C-F: O=C(O)CO[C](F)F + [F]; 5.530
- O-H: [O]C(=O)COC(F)(F)F + [H]; 4.836
- C-O: O=[C]COC(F)(F)F + [OH]; 4.725
- C-O: [O]CC(=O)O + F[C](F)F; 4.473
- C-H: O=C(O)[CH]OC(F)(F)F + [H]; 4.003
- C-O: [CH2]C(=O)O + [O]C(F)(F)F; 3.885
- C-C: O=[C]O + [CH2]OC(F)(F)F; 3.828